Calculated bond dissociation enthalpies (gas phase, 298.15 K, some bonds left out, ±2 kJ/mol)

**COP(C)(=O)OCS(C)(=O)=O**

bond,radicals formed,bond dissociation enthalpy (kJ/mol)
C-O,[CH3] + CP([O])(=O)OCS(C)(=O)=O,389
O-P,C[O] + C[P](=O)OCS(C)(=O)=O,466
C-P,CO[P](=O)OCS(C)(=O)=O + [CH3],404
O-P,CO[P](C)=O + CS(=O)(=O)C[O],470
C-O,COP(C)([O])=O + [CH2]S(C)(=O)=O,387
C-S,[CH2]OP(C)(=O)OC + C[S](=O)=O,289
C-S,COP(C)(=O)OC[S](=O)=O + [CH3],303
C-H,[CH2]OP(C)(=O)OCS(C)(=O)=O + [H],418
C-H,[CH2]P(=O)(OC)OCS(C)(=O)=O + [H],434
C-H,COP(C)(=O)O[CH]S(C)(=O)=O + [H],411
C-H,[CH2]S(=O)(=O)COP(C)(=O)OC + [H],435

**COP(C)(=O)OCS(C)=O**

bond,radicals formed,bond dissociation enthalpy (kJ/mol)
C-O,[CH3] + CS(=O)COP(C)([O])=O,391
O-P,C[O] + C[P](=O)OCS(C)=O,469
C-P,CO[P](=O)OCS(C)=O + [CH3],399
C-O,COP(C)([O])=O + [CH2]S(C)=O,379
C-S,[CH2]OP(C)(=O)OC + C[S]=O,219
C-S,COP(C)(=O)OC[S]=O + [CH3],235
C-H,[CH2]OP(C)(=O)OCS(C)=O + [H],420
C-H,[CH2]P(=O)(OC)OCS(C)=O + [H],434
C-H,COP(C)(=O)O[CH]S(C)=O + [H],407
C-H,[CH2]S(=O)COP(C)(=O)OC + [H],427

**COP(C)(=O)OCSC**

bond,radicals formed,bond dissociation enthalpy (kJ/mol)
C-O,[CH3] + CSCOP(C)([O])=O,380
O-P,C[O] + CSCO[P](C)=O,463
C-P,CO[P](=O)OCSC + [CH3],395
O-P,CO[P](C)=O + CSC[O],455
C-O,COP(C)([O])=O + [CH2]SC,355
C-S,[CH2]OP(C)(=O)OC + C[S],306
C-S,COP(C)(=O)OC[S] + [CH3],311
C-H,[CH2]OP(C)(=O)OCSC + [H],418
C-H,[CH2]P(=O)(OC)OCSC + [H],434
C-H,COP(C)(=O)O[CH]SC + [H],398
C-H,[CH2]SCOP(C)(=O)OC + [H],394

**COP(C)(=O)OCc1ccccc1**

bond,radicals formed,bond dissociation enthalpy (kJ/mol)
C-O,[CH3] + CP([O])(=O)OCc1ccccc1,382
O-P,C[O] + C[P](=O)OCc1ccccc1,465
C-P,CO[P](=O)OCc1ccccc1 + [CH3],399
O-P,CO[P](C)=O + [O]Cc1ccccc1,468
C-O,COP(C)([O])=O + [CH2]c1ccccc1,338
C-C,[CH2]OP(C)(=O)OC + [c]1ccccc1,432
C-H,[CH2]OP(C)(=O)OCc1ccccc1 + [H],419
C-H,[CH2]P(=O)(OC)OCc1ccccc1 + [H],434
C-H,COP(C)(=O)O[CH]c1ccccc1 + [H],364
C-H,COP(C)(=O)OCc1[c]cccc1 + [H],472
C-H,COP(C)(=O)OCc1c[c]ccc1 + [H],471
C-H,COP(C)(=O)OCc1cc[c]cc1 + [H],472

**COP(C)(=O)OCc1cccs1**

bond,radicals formed,bond dissociation enthalpy (kJ/mol)
C-O,[CH3] + CP([O])(=O)OCc1cccs1,384
O-P,C[O] + C[P](=O)OCc1cccs1,466
C-P,CO[P](=O)OCc1cccs1 + [CH3],400
O-P,CO[P](C)=O + [O]Cc1cccs1,473
C-O,COP(C)([O])=O + [CH2]c1cccs1,327
C-C,[CH2]OP(C)(=O)OC + [c]1cccs1,453
C-H,[CH2]OP(C)(=O)OCc1cccs1 + [H],422
C-H,[CH2]P(=O)(OC)OCc1cccs1 + [H],435
C-H,COP(C)(=O)O[CH]c1cccs1 + [H],361
C-H,COP(C)(=O)OCc1[c]ccs1 + [H],488
C-H,COP(C)(=O)OCc1c[c]cs1 + [H],483
C-H,COP(C)(=O)OCc1cc[c]s1 + [H],492

**C#CCCP(C)(C)=O**

bond,radicals formed,bond dissociation enthalpy (kJ/mol)
C-C,[C]#C + [CH2]CP(C)(C)=O,518
C-C,C#C[CH2] + [CH2]P(C)(C)=O,327
C-P,C#CC[CH2] + C[P](C)=O,357
C-P,C#CCC[P](C)=O + [CH3],362
C-H,[C]#CCCP(C)(C)=O + [H],558
C-H,C#C[CH]CP(C)(C)=O + [H],365
C-H,C#CC[CH]P(C)(C)=O + [H],416
C-H,C#CCCP([CH2])(C)=O + [H],431

**C#CCP(C)(C)=O**

bond,radicals formed,bond dissociation enthalpy (kJ/mol)
C-C,[C]#C + [CH2]P(C)(C)=O,527
C-P,C#C[CH2] + C[P](C)=O,314
C-P,C#CC[P](C)=O + [CH3],367
C-H,[C]#CCP(C)(C)=O + [H],556
C-H,C#C[CH]P(C)(C)=O + [H],377
C-H,C#CCP([CH2])(C)=O + [H],431

**CC(=O)CP(C)(C)=O**

bond,radicals formed,bond dissociation enthalpy (kJ/mol)
C-C,[CH3] + CP(C)(=O)C[C]=O,363
C-C,C[C]=O + [CH2]P(C)(C)=O,357
C-P,[CH2]C(C)=O + C[P](C)=O,340
C-P,CC(=O)C[P](C)=O + [CH3],361
C-H,[CH2]C(=O)CP(C)(C)=O + [H],404
C-H,CC(=O)[CH]P(C)(C)=O + [H],404
C-H,[CH2]P(C)(=O)CC(C)=O + [H],431